# Conformers, computed (isolated molecules, atoms numbered as in the SMILES, hydrogens last, ±0.4 kJ/mol)

## CC/N=C(\COC(C)=O)OC

| conformer | shape | relative energy (kJ/mol) |
| --- | --- | --- |
| 1 | C1-C2-N3-C4 108°; N3-C4-C5-O6 -64°; C4-C5-O6-C7 174°; C5-O6-C7-C8 -179°; N3-C4-O10-C11 0° | 0.0 |
| 2 | C1-C2-N3-C4 -175°; N3-C4-C5-O6 -166°; C4-C5-O6-C7 70°; C5-O6-C7-C8 -176°; N3-C4-O10-C11 3° | 0.3 |
| 3 | C1-C2-N3-C4 83°; N3-C4-C5-O6 142°; C4-C5-O6-C7 -68°; C5-O6-C7-C8 176°; N3-C4-O10-C11 -3° | 1.5 |
| 4 | C1-C2-N3-C4 -111°; N3-C4-C5-O6 49°; C4-C5-O6-C7 71°; C5-O6-C7-C8 178°; N3-C4-O10-C11 -1° | 1.5 |
| 5 | C1-C2-N3-C4 103°; N3-C4-C5-O6 79°; C4-C5-O6-C7 -177°; C5-O6-C7-C8 -180°; N3-C4-O10-C11 -1° | 2.3 |

## CC/N=C(/CP(C)C)OC

| conformer | shape | relative energy (kJ/mol) |
| --- | --- | --- |
| 1 | C1-C2-N3-C4 180°; N3-C4-C5-P6 99°; C4-C5-P6-C7 -71°; N3-C4-O9-C10 173° | 0.0 |
| 2 | C1-C2-N3-C4 86°; N3-C4-C5-P6 101°; C4-C5-P6-C7 -169°; N3-C4-O9-C10 168° | 0.1 |
| 3 | C1-C2-N3-C4 87°; N3-C4-C5-P6 87°; C4-C5-P6-C7 -61°; N3-C4-O9-C10 162° | 3.2 |
| 4 | C1-C2-N3-C4 87°; N3-C4-C5-P6 -85°; C4-C5-P6-C7 -36°; N3-C4-O9-C10 -166° | 4.7 |
| 5 | C1-C2-N3-C4 -177°; N3-C4-C5-P6 10°; C4-C5-P6-C7 -175°; N3-C4-O9-C10 -178° | 4.8 |

## CC/N=C(\C[SiH3])OC

| conformer | shape | relative energy (kJ/mol) |
| --- | --- | --- |
| 1 | C1-C2-N3-C4 -178°; N3-C4-C5-Si6 93°; N3-C4-O7-C8 -1° | 0.0 |
| 2 | C1-C2-N3-C4 -95°; N3-C4-C5-Si6 -91°; N3-C4-O7-C8 2° | 0.1 |
| 3 | C1-C2-N3-C4 -134°; N3-C4-C5-Si6 86°; N3-C4-O7-C8 -2° | 0.3 |
| 4 | C1-C2-N3-C4 90°; N3-C4-C5-Si6 -113°; N3-C4-O7-C8 0° | 1.2 |

## C/N=C(/CC(F)F)OC

| conformer | shape | relative energy (kJ/mol) |
| --- | --- | --- |
| 1 | N2-C3-C4-C5 -79°; C3-C4-C5-F6 178°; N2-C3-O8-C9 180° | 0.0 |
| 2 | N2-C3-C4-C5 97°; C3-C4-C5-F6 -55°; N2-C3-O8-C9 159° | 10.3 |
| 3 | N2-C3-C4-C5 -132°; C3-C4-C5-F6 175°; N2-C3-O8-C9 50° | 11.4 |